Conformers (calculated, gas phase, atoms numbered as in the SMILES, hydrogens last, ±0.004 eV)

C[C@@H](CO)CCCN:

conformer,shape,energy above the lowest (eV)
1,C1-C2-C3-O4 -158°; C2-C3-O4-H15 -8°; C1-C2-C5-C6 -170°; C2-C5-C6-C7 -75°; C5-C6-C7-N8 64°; hydrogen bond O4-H···N8 1.92 Å,0.000
2,C1-C2-C3-O4 -60°; C2-C3-O4-H15 -65°; C1-C2-C5-C6 59°; C2-C5-C6-C7 56°; C5-C6-C7-N8 55°,0.026
3,C1-C2-C3-O4 67°; C2-C3-O4-H15 -176°; C1-C2-C5-C6 177°; C2-C5-C6-C7 -175°; C5-C6-C7-N8 179°,0.031
4,C1-C2-C3-O4 -62°; C2-C3-O4-H15 179°; C1-C2-C5-C6 62°; C2-C5-C6-C7 173°; C5-C6-C7-N8 178°,0.034
5,C1-C2-C3-O4 -174°; C2-C3-O4-H15 -72°; C1-C2-C5-C6 62°; C2-C5-C6-C7 175°; C5-C6-C7-N8 179°,0.036

C[C@@H](CO)CCCO:

conformer,shape,energy above the lowest (eV)
1,C1-C2-C3-O4 -174°; C2-C3-O4-H15 -76°; C1-C2-C5-C6 162°; C2-C5-C6-C7 128°; C5-C6-C7-O8 -63°; hydrogen bond O4-H···O8 1.91 Å,0.000
2,C1-C2-C3-O4 -177°; C2-C3-O4-H15 -76°; C1-C2-C5-C6 -63°; C2-C5-C6-C7 -119°; C5-C6-C7-O8 63°; hydrogen bond O4-H···O8 1.97 Å,0.002
3,C1-C2-C3-O4 173°; C2-C3-O4-H15 168°; C1-C2-C5-C6 -57°; C2-C5-C6-C7 -71°; C5-C6-C7-O8 -51°; hydrogen bond O8-H···O4 1.99 Å,0.012
4,C1-C2-C3-O4 -176°; C2-C3-O4-H15 179°; C1-C2-C5-C6 63°; C2-C5-C6-C7 172°; C5-C6-C7-O8 63°,0.040
5,C1-C2-C3-O4 -176°; C2-C3-O4-H15 180°; C1-C2-C5-C6 63°; C2-C5-C6-C7 173°; C5-C6-C7-O8 178°,0.045

C[C@@H](CO)CCN(C)C:

conformer,shape,energy above the lowest (eV)
1,C1-C2-C3-O4 -164°; C2-C3-O4-H16 -61°; C1-C2-C5-C6 168°; C2-C5-C6-N7 72°; C5-C6-N7-C8 -170°; hydrogen bond O4-H···N7 1.81 Å,0.000
2,C1-C2-C3-O4 50°; C2-C3-O4-H16 29°; C1-C2-C5-C6 -90°; C2-C5-C6-N7 56°; C5-C6-N7-C8 -171°; hydrogen bond O4-H···N7 1.90 Å,0.110
3,C1-C2-C3-O4 67°; C2-C3-O4-H16 -176°; C1-C2-C5-C6 -177°; C2-C5-C6-N7 -51°; C5-C6-N7-C8 -65°,0.152
4,C1-C2-C3-O4 -175°; C2-C3-O4-H16 -180°; C1-C2-C5-C6 60°; C2-C5-C6-N7 51°; C5-C6-N7-C8 -174°,0.156
5,C1-C2-C3-O4 63°; C2-C3-O4-H16 -178°; C1-C2-C5-C6 59°; C2-C5-C6-N7 51°; C5-C6-N7-C8 -172°,0.174

C[C@@H](CO)CC[N+](=O)[O-]:

conformer,shape,energy above the lowest (eV)
1,C1-C2-C3-O4 70°; C2-C3-O4-H16 -175°; C1-C2-C5-C6 -178°; C2-C5-C6-N7 -58°; C5-C6-N7-O8 113°,0.000
2,C1-C2-C3-O4 -167°; C2-C3-O4-H16 -166°; C1-C2-C5-C6 178°; C2-C5-C6-N7 83°; C5-C6-N7-O8 19°,0.021
3,C1-C2-C3-O4 -178°; C2-C3-O4-H16 65°; C1-C2-C5-C6 63°; C2-C5-C6-N7 57°; C5-C6-N7-O8 67°,0.028
4,C1-C2-C3-O4 -178°; C2-C3-O4-H16 177°; C1-C2-C5-C6 59°; C2-C5-C6-N7 58°; C5-C6-N7-O8 -106°,0.045
5,C1-C2-C3-O4 -169°; C2-C3-O4-H16 175°; C1-C2-C5-C6 173°; C2-C5-C6-N7 -172°; C5-C6-N7-O8 93°,0.051

C[C@@H](Cl)CCBr:

conformer,shape,energy above the lowest (eV)
1,C1-C2-C4-C5 177°; C2-C4-C5-Br6 -64°,0.000
2,C1-C2-C4-C5 177°; C2-C4-C5-Br6 -176°,0.040
3,C1-C2-C4-C5 59°; C2-C4-C5-Br6 60°,0.049
4,C1-C2-C4-C5 -59°; C2-C4-C5-Br6 -180°,0.076
5,C1-C2-C4-C5 64°; C2-C4-C5-Br6 176°,0.093

C[C@@H](Cl)CCC(=O)O:

conformer,shape,energy above the lowest (eV)
1,C1-C2-C4-C5 176°; C2-C4-C5-C6 -68°; C4-C5-C6-O7 -5°; C5-C6-O8-H17 180°,0.000
2,C1-C2-C4-C5 176°; C2-C4-C5-C6 -176°; C4-C5-C6-O7 -1°; C5-C6-O8-H17 -180°,0.037
3,C1-C2-C4-C5 -55°; C2-C4-C5-C6 86°; C4-C5-C6-O7 16°; C5-C6-O8-H17 -177°,0.065
4,C1-C2-C4-C5 -59°; C2-C4-C5-C6 -179°; C4-C5-C6-O7 -2°; C5-C6-O8-H17 180°,0.069
5,C1-C2-C4-C5 59°; C2-C4-C5-C6 66°; C4-C5-C6-O7 4°; C5-C6-O8-H17 -179°,0.078